**Electron affinities of radicals, calculated (isolated molecules, 298.15 K, ±0.5 kcal/mol)**

radical,anion,electron affinity (kcal/mol)
CCCC(C[S])N(C)C,CCCC(C[S-])N(C)C,48.8